Computed conformers of C#Cc1cccc(/C=C/CF)c1 (gas phase, atoms numbered as in the SMILES, hydrogens last, machine-learned potential, ±0.4 kJ/mol)

conformer: shape, relative energy (kJ/mol)
- 1: C6-C7-C8-C9 9°; C8-C9-C10-F11 -123°, 0.0
- 2: C6-C7-C8-C9 -169°; C8-C9-C10-F11 0°, 0.3